Isomers of C5H10BNO5, calculated (gas phase, 298.15 K, machine-learned potential, ±0.9 kJ/mol)

{"isomer": "O=C(O)[C@@H]1CC[C@@H](O)N1B(O)O", "enthalpy_above_the_lowest_of_these_kj_per_mol": 0.0}
{"isomer": "O=C(O)[C@@H]1CC[C@H](O)N1B(O)O", "enthalpy_above_the_lowest_of_these_kj_per_mol": 1.7}